Bonds broken and formed, computed (isolated molecules, 298.15 K, bond dissociation enthalpies in kJ/mol, from a machine-learned potential, ±3 kJ/mol)

COC(=O)c1ccncc1C1CC1 + chloromethane, CCl -> methane, C + COC(=O)c1ccnc(Cl)c1C1CC1: ΔH -22 kJ/mol
  broken: H-C in COC(=O)c1ccncc1C1CC1 443, C-Cl in chloromethane, CCl 350
  formed: H-C in methane, C 438, C-Cl in COC(=O)c1ccnc(Cl)c1C1CC1 377